Molecules relaxed and distorted: calculated positions (Å); atoms in the order of the SMILES, hydrogens last

CC/C(=N/Cc1ccc(C(F)(F)F)cc1)OC:

Relaxed:
31
positions
C 3.430 1.189 -0.543
C 3.424 0.571 0.844
C 2.089 0.000 1.225
N 1.089 0.084 0.453
C -0.160 -0.484 0.923
C -1.273 -0.318 -0.082
C -2.533 -0.842 0.217
C -3.587 -0.708 -0.670
C -3.389 -0.041 -1.878
C -4.550 0.133 -2.808
F -5.390 1.092 -2.383
F -5.277 -0.987 -2.913
F -4.167 0.475 -4.043
C -2.144 0.484 -2.187
C -1.088 0.343 -1.290
O 1.960 -0.601 2.441
C 3.103 -0.765 3.271
H 4.416 1.591 -0.768
H 3.174 0.446 -1.296
H 2.699 1.990 -0.611
H 4.179 -0.216 0.912
H 3.705 1.319 1.589
H -0.037 -1.547 1.150
H -0.460 -0.013 1.864
H -2.687 -1.362 1.153
H -4.559 -1.120 -0.433
H -1.994 1.000 -3.124
H -0.114 0.745 -1.520
H 3.572 0.190 3.507
H 2.735 -1.218 4.186
H 3.834 -1.429 2.811

0.531 eV higher:
31
positions
C 3.407 1.179 -0.506
C 3.438 0.572 0.863
C 2.092 -0.032 1.189
N 1.076 0.085 0.457
C -0.191 -0.464 0.886
C -1.297 -0.305 -0.116
C -2.521 -0.849 0.196
C -3.578 -0.708 -0.646
C -3.426 -0.085 -1.909
C -4.576 0.121 -2.816
F -5.390 1.104 -2.356
F -5.286 -0.979 -2.906
F -4.166 0.466 -4.060
C -2.128 0.487 -2.203
C -1.077 0.331 -1.324
O 1.903 -0.596 2.454
C 3.098 -0.764 3.257
H 4.450 1.562 -0.734
H 3.138 0.466 -1.304
H 2.675 1.973 -0.591
H 4.209 -0.221 0.916
H 3.708 1.311 1.606
H -0.058 -1.555 1.158
H -0.432 -0.012 1.854
H -2.730 -1.339 1.177
H -4.569 -1.139 -0.451
H -2.021 1.008 -3.091
H -0.122 0.696 -1.525
H 3.523 0.203 3.474
H 2.720 -1.198 4.198
H 3.839 -1.415 2.800

Fc1ccc(/C=C/[C@@H]2C[C@@H]2[C@H]2CO2)cc1:

5.460 eV higher:
28
positions
F -2.047 5.569 -0.835
C -1.572 4.201 -0.658
C -1.914 3.675 0.557
C -1.637 2.436 0.877
C -1.242 1.468 0.026
C -0.982 0.092 0.286
C -0.727 -0.971 -0.466
C -0.473 -2.322 0.044
C -0.005 -2.659 1.277
C 1.031 -2.867 0.152
C 2.110 -1.933 0.054
C 3.417 -2.492 -0.237
O 2.691 -1.839 -1.226
C -0.784 1.937 -1.368
C -1.004 3.421 -1.545
H -2.367 4.377 1.304
H -1.963 1.946 1.948
H -1.011 -0.157 1.484
H -0.546 -0.664 -1.457
H -1.118 -3.007 -0.488
H -0.278 -3.650 1.988
H 0.231 -1.797 2.117
H 1.167 -3.936 -0.258
H 2.053 -0.907 0.481
H 4.226 -1.754 0.226
H 3.567 -3.383 -0.139
H -0.229 1.244 -1.773
H -0.620 3.760 -2.472

Relaxed:
28
positions
F -1.777 5.450 -0.908
C -1.576 4.158 -0.597
C -1.972 3.698 0.643
C -1.752 2.362 0.952
C -1.153 1.490 0.040
C -0.952 0.086 0.418
C -0.700 -0.924 -0.422
C -0.456 -2.325 -0.014
C 0.045 -2.678 1.353
C 0.964 -2.827 0.169
C 2.093 -1.881 0.019
C 3.467 -2.347 -0.151
O 2.721 -1.853 -1.269
C -0.754 2.003 -1.201
C -0.966 3.333 -1.527
H -2.439 4.375 1.344
H -2.056 1.985 1.920
H -1.037 -0.128 1.478
H -0.659 -0.735 -1.490
H -1.115 -3.049 -0.476
H -0.331 -3.574 1.822
H 0.261 -1.867 2.034
H 1.165 -3.829 -0.186
H 1.940 -0.895 0.447
H 4.291 -1.720 0.161
H 3.660 -3.413 -0.170
H -0.254 1.362 -1.913
H -0.656 3.740 -2.478